# Calculated geometry (isolated molecules, Å, at the energy minimum)

26
C12H13F
C 0.111 0.239 -0.431
C -2.266 0.648 0.242
H 4.060 -2.212 -0.829
H -0.570 1.484 -2.040
C 2.996 -2.124 -0.679
C -0.904 0.671 0.558
C -2.820 1.453 2.414
C -1.484 1.513 2.764
H 3.009 -0.014 -1.292
H -0.989 -0.211 -2.226
H 2.595 -1.895 -2.856
C -0.534 1.125 1.829
C -0.207 0.468 -1.883
H 0.668 0.306 -2.505
C 2.122 -1.939 -1.886
H 0.514 1.198 2.082
H 1.146 -2.400 -1.872
H 1.404 -0.510 1.029
F -3.746 1.832 3.312
H 2.597 -2.713 0.135
H -2.586 0.315 -0.735
H -4.284 1.004 0.927
C 2.346 -0.794 -0.934
H -1.201 1.871 3.743
C 1.253 -0.343 -0.032
C -3.232 1.030 1.166

Structure: C/C(=C\C1CC1)c1ccc(F)cc1